Computed positions (Å), relaxed positions (Å), forces (eV/Å, ±0.009) and work on the way back, half of force times distance (eV), a distorted molecule. Atoms in the order of the SMILES, hydrogens last

C=C(C)/C=C\C(=O)OCOC

atom x y z x0 y0 z0 Fx Fy Fz work
C1 3.405 -1.080 -2.037 3.341 -1.057 -2.075 0.767 3.856 -3.769 0.091
C2 2.208 -0.846 -1.557 2.191 -0.858 -1.410 -2.417 -2.312 3.749 0.310
C3 1.689 -1.980 -0.434 1.654 -1.904 -0.479 -6.390 6.947 -3.937 0.464
C4 1.443 0.421 -1.655 1.539 0.441 -1.588 11.146 -1.972 -4.920 0.350
C5 0.390 0.811 -1.181 0.342 0.907 -1.191 -8.733 5.486 4.110 0.452
C6 -0.779 0.085 -0.455 -0.770 0.168 -0.557 2.671 -1.054 -4.346 0.190
O7 -0.994 -1.094 -0.790 -1.106 -0.971 -0.772 -0.950 2.522 2.129 0.227
O8 -1.494 1.000 0.168 -1.438 0.979 0.286 -0.334 -0.719 1.055 0.060
C9 -2.591 0.416 0.885 -2.584 0.373 0.916 -1.513 -1.528 -3.049 -0.020
O10 -3.217 1.225 1.678 -3.166 1.307 1.735 -0.014 4.007 3.492 0.263
C11 -2.409 1.591 2.905 -2.377 1.612 2.874 0.235 -0.923 -2.383 0.031
H12 3.932 -1.946 -2.163 3.889 -1.984 -1.981 0.936 -2.501 0.883 0.108
H13 3.846 -0.347 -2.813 3.749 -0.299 -2.731 -0.766 -0.605 1.374 0.079
H14 1.461 -1.390 0.450 1.415 -1.471 0.492 0.034 -0.227 0.218 0.013
H15 0.703 -2.350 -0.859 0.737 -2.345 -0.862 1.565 -0.076 0.866 0.025
H16 2.398 -2.585 -0.314 2.397 -2.685 -0.335 5.424 -5.133 1.006 0.243
H17 2.187 1.199 -2.236 2.164 1.166 -2.098 -2.151 -1.598 1.366 0.145
H18 0.223 1.969 -1.278 0.129 1.955 -1.354 -0.138 -2.342 0.227 0.014
H19 -2.296 -0.420 1.401 -2.242 -0.508 1.464 1.610 -2.200 1.120 0.176
H20 -3.338 0.041 0.152 -3.303 0.093 0.152 0.530 0.417 0.079 0.020
H21 -2.970 2.253 3.489 -2.974 2.264 3.503 -0.967 0.787 0.573 0.010
H22 -2.216 0.678 3.403 -2.132 0.699 3.425 -0.073 -0.989 0.766 -0.005
H23 -1.417 2.013 2.704 -1.456 2.118 2.588 -0.472 0.155 -0.608 0.053

Sum of the work: 3.303 eV. Energy above the relaxed shape: 3.344 eV